## Computed conformers of N[C@H](Cc1ccco1)c1ccncc1 (isolated molecules, atoms numbered as in the SMILES, hydrogens last, from a machine-learned potential, ±0.4 kJ/mol)

conformer	shape	ΔE (kJ/mol)
1	H15-N1-C2-C3 -56°; N1-C2-C3-C4 63°; C2-C3-C4-C5 -104°; N1-C2-C9-C10 35°	0.00
2	H15-N1-C2-C3 -179°; N1-C2-C3-C4 179°; C2-C3-C4-C5 112°; N1-C2-C9-C10 -151°	1.66
3	H15-N1-C2-C3 -172°; N1-C2-C3-C4 72°; C2-C3-C4-C5 107°; N1-C2-C9-C10 -149°	3.59
4	H15-N1-C2-C3 173°; N1-C2-C3-C4 -73°; C2-C3-C4-C5 -108°; N1-C2-C9-C10 42°	4.92
5	H15-N1-C2-C3 59°; N1-C2-C3-C4 -65°; C2-C3-C4-C5 83°; N1-C2-C9-C10 -144°	5.36